Enthalpies of isomers, computed (isolated molecules, 298.15 K):

C10H15N3 (±0.2 kcal/mol)

{"isomer": "CN(/C=C/c1ccc(N)cc1)CN", "enthalpy_above_the_lowest_of_these_kcal_per_mol": 0.0}
{"isomer": "CN(/C=C\\c1ccc(N)cc1)CN", "enthalpy_above_the_lowest_of_these_kcal_per_mol": 4.3}

C15H20N2O3S (±0.9 kcal/mol)

{"isomer": "NC(=O)OCC[C@H]1C[C@@H](C(=O)Nc2ccccc2)CCS1", "enthalpy_above_the_lowest_of_these_kcal_per_mol": 0.0}
{"isomer": "NS(=O)(=O)[C@H]1CC[C@@H]1NC(=O)[C@@H]1CCCc2ccccc21", "enthalpy_above_the_lowest_of_these_kcal_per_mol": 24.2}
{"isomer": "CS[C@H]1OCC[C@H](C(=O)N[C@H]2Cc3ccccc3N2)CO1", "enthalpy_above_the_lowest_of_these_kcal_per_mol": 34.4}
{"isomer": "COC(=O)c1cc(CS[C@H]2NCCCO2)c2c(n1)CCC2", "enthalpy_above_the_lowest_of_these_kcal_per_mol": 35.2}
{"isomer": "O=C(OC/C=N/[C@H]1CCCSC1)c1cccc(CCO)n1", "enthalpy_above_the_lowest_of_these_kcal_per_mol": 39.1}
{"isomer": "CCc1cnc(S[C@H]2CO[C@@H]3CCC[C@H]3C2)cc1[N+](=O)[O-]", "enthalpy_above_the_lowest_of_these_kcal_per_mol": 100.5}

C13H16FN3O (±0.3 kcal/mol)

{"isomer": "Nc1cnccc1NC(=O)[C@]12C[C@H](F)CC[C@H]1C2", "enthalpy_above_the_lowest_of_these_kcal_per_mol": 0.0}
{"isomer": "Nc1cnccc1NC(=O)[C@]12C[C@@H](F)CC[C@H]1C2", "enthalpy_above_the_lowest_of_these_kcal_per_mol": 1.8}